## Electron affinities of radicals (calculated, gas phase, 298.15 K, ±0.5 kcal/mol)

radical: anion; electron affinity (kcal/mol)
C[Si](C)(C)C([O])Cc1ccc([N+](=O)[O-])cc1: C[Si](C)(C)C([O-])Cc1ccc([N+](=O)[O-])cc1; 51.5
C[Si](C)(C)C([O])Cc1ccco1: C[Si](C)(C)C([O-])Cc1ccco1; 42.2
C[Si](C)(C)C([O])Cc1cccs1: C[Si](C)(C)C([O-])Cc1cccs1; 44.7
C[Si](C)(C)C([O])Cc1ccncc1: C[Si](C)(C)C([O-])Cc1ccncc1; 47.0
[C]#CCC=CCC(C)(C)C: [C-]#CCC=CCC(C)(C)C; 69.1